Computed enthalpies of isomers of C9H9NO (isolated molecules, 298.15 K, machine-learned potential, ±0.5 kcal/mol):

| isomer | enthalpy above the lowest of these (kcal/mol) |
| --- | --- |
| C[C@](O)(C#N)c1ccccc1 | 0.0 |
| C#CC[C@H](O)c1ccncc1 | 37.9 |
| C#C[C@H](O)Cc1ccncc1 | 40.3 |
| CC#CC[C@](O)(C#N)C#CC | 79.4 |
| C#CCC[C@](O)(C#N)CC#C | 80.9 |